## Electron affinities of radicals, calculated (isolated molecules, 298.15 K, from a machine-learned potential, ±0.5 kcal/mol)

radical: anion | electron affinity (kcal/mol)
O=C([N]CF)c1cccc(C2CC2)c1: O=C([N-]CF)c1cccc(C2CC2)c1 | 75.6
[CH2]C(=O)Oc1cccc(C(=O)CN(C)C)c1: [CH2-]C(=O)Oc1cccc(C(=O)CN(C)C)c1 | 55.3
CC(=O)Oc1cccc(C(=O)[CH]N(C)C)c1: CC(=O)Oc1cccc(C(=O)[CH-]N(C)C)c1 | 34.6
[CH2]C(=O)Oc1cnco1: [CH2-]C(=O)Oc1cnco1 | 57.0
O=S1(=O)[CH]CC=C1CCl: O=S1(=O)[CH-]CC=C1CCl | 47.4
C[N]c1c[nH]nn1: C[N-]c1c[nH]nn1 | 32.3
CNC1=C[N]N=N1: CNc1c[n-]nn1 | 58.2